# Computed heats of reaction (isolated molecules, 298.15 K, ±0.7 kcal/mol)

reaction	type	reaction enthalpy (kcal/mol)	Gibbs energy of reaction (kcal/mol)
C=C(C)CC(OC(C)=O)C1CO1 + hydrogen bromide (Br) = CC(=O)OC(CC(C)CBr)C1CO1	addition of hydrogen bromide to the C=C bond	-15.5	-4.3
C=C(C)CC(OC(C)=O)C1CO1 + hydrogen chloride (Cl) = CC(=O)OC(CC(C)(C)Cl)C1CO1	addition of hydrogen chloride to the C=C bond	-16.9	-5.3
C=C(C)CC(OC(C)=O)C1CO1 + 1,3-butadiene (C=CC=C) = CC(=O)OC(CC1(C)CC=CCC1)C1CO1	Diels-Alder reaction with 1,3-butadiene	-37.6	-21.6
C=C(C)CC(OC(C)=O)C1CO1 + chlorine (ClCl) = C=C(CCl)CC(OC(C)=O)C1CO1 + hydrogen chloride (Cl)	chlorination of a saturated carbon	-28.4	-27.4
C=C(C)CC(OC(C)=O)C1CO1 + hydrogen chloride (Cl) = CC(=O)OC(CC(C)CCl)C1CO1	addition of hydrogen chloride to the C=C bond	-13.6	-1.3
C=C(C)CC(OC(C)=O)C1CO1 + water (O) = CC(=O)OC(CC(C)(C)O)C1CO1	addition of water to the C=C bond	-13.6	-1.3
C=C(C)CC(OC(C)=O)C1CO1 + water (O) = C=C(C)CC(OC(C)=O)C(O)CO	opening of the epoxide with water	-24.0	-12.5
C=C(C)CC(OC(C)=O)C1CO1 + hydrogen bromide (Br) = CC(=O)OC(CC(C)(C)Br)C1CO1	addition of hydrogen bromide to the C=C bond	-18.4	-6.6